Computed enthalpies of isomers (gas phase, 298.15 K)

**C4H9NO2 (±0.3 kcal/mol)**

| isomer | enthalpy above the lowest of these (kcal/mol) |
| --- | --- |
| COCN(C)C=O | 19.5 |
| CC[C@H](N=O)OC | 71.5 |
| CC(C)CON=O | 66.5 |
| O/C=N/CCCO | 18.4 |
| COCC(=N)OC | 31.3 |
| CCCC[N+](=O)[O-] | 66.3 |
| COCC(=O)CN | 28.8 |
| CCC(=O)OCN | 0.0 |

**C9H17N3O2 (±0.2 kcal/mol)**

| isomer | enthalpy above the lowest of these (kcal/mol) |
| --- | --- |
| C[C@]1(C(N)=O)C[C@@H]2CCONC[C@@H]2N1 | 1.5 |
| C[C@]1(C(N)=O)C[C@@H]2CCONC[C@H]2N1 | 0.0 |
| C[C@]1(C(N)=O)C[C@H]2CCONC[C@@H]2N1 | 1.4 |
| C[C@]1(C(N)=O)C[C@H]2CCONC[C@H]2N1 | 2.3 |

**C6H8FNO2 (±0.5 kcal/mol)**

| isomer | enthalpy above the lowest of these (kcal/mol) |
| --- | --- |
| C#CCN[C@H](CF)C(=O)O | 36.0 |
| CC(=O)[C@](O)(C#N)CCF | 8.4 |
| N#CCCOC(=O)CCF | 0.0 |
| CN(C)c1cc(F)c(O)o1 | 34.0 |

**C16H22BrNO2S (±0.3 kcal/mol)**

| isomer | enthalpy above the lowest of these (kcal/mol) |
| --- | --- |
| N[C@]12C[C@H](CBr)[C@H]([C@H](O)c3ccccc3)CO[C@H]1CCS2 | 0.0 |
| N[C@]12C[C@@H](CBr)[C@H]([C@H](O)c3ccccc3)CO[C@@H]1CCS2 | 0.7 |
| N[C@]12C[C@H](CBr)[C@@H]([C@H](O)c3ccccc3)CO[C@@H]1CCS2 | 3.0 |
| N[C@]12C[C@H](CBr)[C@H]([C@H](O)c3ccccc3)CO[C@@H]1CCS2 | 3.4 |

**C4H5BrO3 (±0.18 kcal/mol)**

| isomer | enthalpy above the lowest of these (kcal/mol) |
| --- | --- |
| O=C1O[C@H](Br)C[C@H]1O | 0.0 |
| O=C1O[C@H](Br)C[C@@H]1O | 2.0 |

**C10H12N6O6S (±1 kcal/mol)**

| isomer | enthalpy above the lowest of these (kcal/mol) |
| --- | --- |
| COC(=O)OC(=O)[C@]1(CC(=O)c2nnsn2)NCN[C@H]1C(N)=O | 0.0 |
| C#CN(C(=O)Nc1nnno1)[C@H]1CS[C@H](OCC)O[C@H]1[N+](=O)[O-] | 151.4 |

**C5H9NO3 (±0.19 kcal/mol)**

| isomer | enthalpy above the lowest of these (kcal/mol) |
| --- | --- |
| COC[C@H]1N[C@H]1C(=O)O | 1.7 |
| COC[C@H]1N[C@@H]1C(=O)O | 0.0 |

**C14H20N2O2 (±0.3 kcal/mol)**

| isomer | enthalpy above the lowest of these (kcal/mol) |
| --- | --- |
| O=C(O)[C@H]1CCCC[C@@H]1C[C@H]1CCc2c[nH]nc21 | 0.0 |
| O=C(O)[C@H]1CCCC[C@@H]1C[C@@H]1CCc2c[nH]nc21 | 0.0 |
| O=C(O)[C@H]1CCCC[C@H]1C[C@@H]1CCc2c[nH]nc21 | 1.0 |
| O=C(O)[C@H]1CCCC[C@H]1C[C@H]1CCc2c[nH]nc21 | 0.4 |